# Bond dissociation enthalpies (calculated, isolated molecules, 298.15 K, ±0.6 kcal/mol)

## COc1ccc(CC(N)(O)C#N)cc1

| bond | radicals formed | bond dissociation enthalpy (kcal/mol) |
| --- | --- | --- |
| C-O | [CH3] (methyl radical) + N#CC(N)(O)Cc1ccc([O])cc1 | 66.1 |
| C-C | [CH2]c1ccc(OC)cc1 + N#C[C](N)O | 67.0 |
| C-N | COc1ccc(C[C](O)C#N)cc1 + [NH2] (amino radical) | 80.1 |
| C-O | COc1ccc(C[C](N)C#N)cc1 + [OH] (hydroxyl radical) | 84.0 |
| C-H | COc1ccc([CH]C(N)(O)C#N)cc1 + [H] (hydrogen atom) | 92.7 |
| C-H | [CH2]Oc1ccc(CC(N)(O)C#N)cc1 + [H] (hydrogen atom) | 97.9 |
| C-O | C[O] (methoxy radical) + N#CC(N)(O)Cc1cc[c]cc1 | 102.4 |
| N-H | COc1ccc(CC([NH])(O)C#N)cc1 + [H] (hydrogen atom) | 103.9 |
| O-H | COc1ccc(CC(N)([O])C#N)cc1 + [H] (hydrogen atom) | 107.4 |
| C-C | COc1cc[c]cc1 + [CH2]C(N)(O)C#N | 108.0 |
| C-C | COc1ccc(C[C](N)O)cc1 + [C]#N | 111.9 |
| C-H | COc1c[c]c(CC(N)(O)C#N)cc1 + [H] (hydrogen atom) | 112.6 |
| C-H | COc1[c]cc(CC(N)(O)C#N)cc1 + [H] (hydrogen atom) | 112.9 |

## NC(=O)CC(=S)OCc1ccco1

| bond | radicals formed | bond dissociation enthalpy (kcal/mol) |
| --- | --- | --- |
| C-O | NC(=O)CC([O])=S + [CH2]c1ccco1 | 47.6 |
| C-C | N[C]=O + [CH2]C(=S)OCc1ccco1 | 76.6 |
| C-C | [CH2]C(N)=O + S=[C]OCc1ccco1 | 85.5 |
| C-H | NC(=O)CC(=S)O[CH]c1ccco1 + [H] (hydrogen atom) | 86.5 |
| C-H | NC(=O)[CH]C(=S)OCc1ccco1 + [H] (hydrogen atom) | 88.0 |
| C-O | NC(=O)C[C]=S + [O]Cc1ccco1 | 96.1 |
| C-N | [NH2] (amino radical) + O=[C]CC(=S)OCc1ccco1 | 99.9 |
| C-C | [CH2]OC(=S)CC(N)=O + [c]1ccco1 | 110.7 |
| N-H | [NH]C(=O)CC(=S)OCc1ccco1 + [H] (hydrogen atom) | 114.0 |
| C-H | NC(=O)CC(=S)OCc1cc[c]o1 + [H] (hydrogen atom) | 120.0 |
| C-H | NC(=O)CC(=S)OCc1c[c]co1 + [H] (hydrogen atom) | 120.3 |
| C-H | NC(=O)CC(=S)OCc1[c]cco1 + [H] (hydrogen atom) | 120.6 |

## COCNCBr

| bond | radicals formed | bond dissociation enthalpy (kcal/mol) |
| --- | --- | --- |
| C-Br | [CH2]NCOC + [Br] (bromine atom) | 68.6 |
| C-O | C[O] (methoxy radical) + [CH2]NCBr | 82.7 |
| C-O | [CH3] (methyl radical) + [O]CNCBr | 83.6 |
| C-N | [CH2]OC + [NH]CBr | 87.7 |
| C-N | COC[NH] + [CH2]Br | 88.1 |
| C-H | CO[CH]NCBr + [H] (hydrogen atom) | 94.1 |
| C-H | COCN[CH]Br + [H] (hydrogen atom) | 96.7 |
| C-H | [CH2]OCNCBr + [H] (hydrogen atom) | 97.0 |
| N-H | COC[N]CBr + [H] (hydrogen atom) | 100.8 |

## CSc1cc2cccc(Cl)c2[nH]1

| bond | radicals formed | bond dissociation enthalpy (kcal/mol) |
| --- | --- | --- |
| C-S | [CH3] (methyl radical) + [S]c1cc2cccc(Cl)c2[nH]1 | 59.6 |
| N-H | CSC1=Cc2cccc(Cl)c2[N]1 + [H] (hydrogen atom) | 92.3 |
| C-S | C[S] + Clc1cccc2c[c][nH]c12 | 93.2 |
| C-H | [CH2]Sc1cc2cccc(Cl)c2[nH]1 + [H] (hydrogen atom) | 94.9 |
| C-Cl | CSc1cc2ccc[c]c2[nH]1 + [Cl] (chlorine atom) | 98.4 |
| C-H | CSc1cc2c[c]cc(Cl)c2[nH]1 + [H] (hydrogen atom) | 113.2 |
| C-H | CSc1cc2[c]ccc(Cl)c2[nH]1 + [H] (hydrogen atom) | 113.7 |
| C-H | CSc1cc2cc[c]c(Cl)c2[nH]1 + [H] (hydrogen atom) | 114.8 |
| C-H | CSc1[c]c2cccc(Cl)c2[nH]1 + [H] (hydrogen atom) | 120.1 |

## CSCC=Cc1cccc(C(F)(F)F)c1

| bond | radicals formed | bond dissociation enthalpy (kcal/mol) |
| --- | --- | --- |
| C-S | C[S] + [CH2]C=Cc1cccc(C(F)(F)F)c1 | 55.2 |
| C-S | [CH3] (methyl radical) + FC(F)(F)c1cccc(C=CC[S])c1 | 75.1 |
| C-H | CS[CH]C=Cc1cccc(C(F)(F)F)c1 + [H] (hydrogen atom) | 78.7 |
| C-H | [CH2]SCC=Cc1cccc(C(F)(F)F)c1 + [H] (hydrogen atom) | 94.2 |
| C-C | [CH2]SC + [CH]=Cc1cccc(C(F)(F)F)c1 | 94.6 |
| C-H | CSCC=[C]c1cccc(C(F)(F)F)c1 + [H] (hydrogen atom) | 104.3 |
| C-H | CSC[C]=Cc1cccc(C(F)(F)F)c1 + [H] (hydrogen atom) | 109.3 |
| C-C | CSCC=Cc1c[c]ccc1 + F[C](F)F | 110.4 |
| C-H | CSCC=Cc1[c]ccc(C(F)(F)F)c1 + [H] (hydrogen atom) | 112.5 |
| C-H | CSCC=Cc1c[c]cc(C(F)(F)F)c1 + [H] (hydrogen atom) | 113.2 |
| C-H | CSCC=Cc1[c]c(C(F)(F)F)ccc1 + [H] (hydrogen atom) | 114.3 |
| C-H | CSCC=Cc1cc[c]c(C(F)(F)F)c1 + [H] (hydrogen atom) | 114.6 |
| C-C | [CH]=CCSC + FC(F)(F)c1c[c]ccc1 | 117.7 |
| C-F | CSCC=Cc1cccc([C](F)F)c1 + [F] (fluorine atom) | 119.6 |